**Calculated vibrations of C=C[C@@H]1CC[C@](C(=O)OC)([C@@H](OCC)Oc2ccncn2)NC1, C16H23N3O4 (gas phase, harmonic)**

Harmonic vibrations (cm^-1): 23, 30, 35, 51, 52, 59, 75, 90, 103, 133, 143, 160, 163, 189, 198, 216, 234, 242, 250, 271, 295, 302, 337, 370, 382, 401, 427, 448, 472, 479, 516, 540, 557, 564, 597, 634, 654, 691, 704, 781, 787, 802, 809, 824, 851, 854, 891, 900, 922, 932, 963, 970, 980, 982, 989, 1004, 1020, 1023, 1030, 1042, 1057, 1073, 1081, 1098, 1115, 1131, 1151, 1168, 1182, 1185, 1189, 1211, 1214, 1222, 1241, 1251, 1279, 1286, 1314, 1321, 1325, 1332, 1338, 1346, 1349, 1378, 1382, 1392, 1396, 1418, 1422, 1431, 1433, 1461, 1478, 1484, 1495, 1498, 1501, 1505, 1506, 1509, 1509, 1522, 1524, 1610, 1632, 1690, 1804, 2961, 3011, 3025, 3042, 3044, 3064, 3065, 3077, 3081, 3110, 3119, 3122, 3133, 3135, 3140, 3147, 3153, 3177, 3185, 3189, 3227, 3238, 3547
Zero-point energy: 242.8 kcal/mol
Entropy at 298.15 K (vibrations below 60 cm^-1 counted as 60): 661.7 J/(mol K)
Rotational constants (GHz): 0.286, 0.235, 0.181